Computed conformers (gas phase, atoms numbered as in the SMILES, hydrogens last, machine-learned potential, ±0.1 kcal/mol)

N#C[C@](O)(CCc1ccccc1)C(F)F

conformer	shape	relative energy (kcal/mol)
1	C2-C3-O4-H16 -73°; C2-C3-C5-C6 49°; C3-C5-C6-C7 60°; C5-C6-C7-C8 -105°; C2-C3-C13-F14 173°	0.00
2	C2-C3-O4-H16 65°; C2-C3-C5-C6 61°; C3-C5-C6-C7 -179°; C5-C6-C7-C8 -83°; C2-C3-C13-F14 -67°	1.16
3	C2-C3-O4-H16 58°; C2-C3-C5-C6 164°; C3-C5-C6-C7 65°; C5-C6-C7-C8 -116°; C2-C3-C13-F14 58°	1.40
4	C2-C3-O4-H16 57°; C2-C3-C5-C6 -180°; C3-C5-C6-C7 -174°; C5-C6-C7-C8 -86°; C2-C3-C13-F14 61°	1.86

CC(=O)O[C@H]1NC(=O)[C@H]1O

conformer	shape	relative energy (kcal/mol)
1	C1-C2-O4-C5 -179°; C2-O4-C5-N6 -170°; C7-C9-O10-H17 178°	0.00
2	C1-C2-O4-C5 177°; C2-O4-C5-N6 172°; C7-C9-O10-H17 43°	0.46
3	C1-C2-O4-C5 179°; C2-O4-C5-N6 70°; C7-C9-O10-H17 -48°	0.72

CC(=O)O[C@H]1NC(=O)[C@@H]1O

conformer	shape	relative energy (kcal/mol)
1	C1-C2-O4-C5 178°; C2-O4-C5-N6 69°; C7-C9-O10-H17 49°	0.00
2	C1-C2-O4-C5 -178°; C2-O4-C5-N6 -165°; C7-C9-O10-H17 -170°	1.05
3	C1-C2-O4-C5 180°; C2-O4-C5-N6 69°; C7-C9-O10-H17 160°	1.56